# Reaction energies, calculated (isolated molecules, 298.15 K, from a machine-learned potential, ±0.03 eV)

reaction: type | ΔH (eV) | Gibbs energy of reaction (eV)
CSCC=CCC(=O)O + water, O -> CSCC(O)CCC(=O)O: addition of water to the C=C bond | -0.474 | 0.029
CSCC=CCC(=O)O + hydrogen chloride, Cl -> CSCC(Cl)CCC(=O)O: addition of hydrogen chloride to the C=C bond | -0.714 | -0.220
CSCC=CCC(=O)O + methane, C -> CC=CCC(=O)O + dimethyl sulfide, CSC: exchange of groups with methane | 0.195 | 0.096
CSCC=CCC(=O)O + hydrogen bromide, Br -> CSCC(Br)CCC(=O)O: addition of hydrogen bromide to the C=C bond | -0.804 | -0.306
CSCC=CCC(C)(C)C + hydrogen bromide, Br -> CSCC(Br)CCC(C)(C)C: addition of hydrogen bromide to the C=C bond | -0.690 | -0.215
CSCC=CCC(C)(C)C + water, O -> CSCCC(O)CC(C)(C)C: addition of water to the C=C bond | -0.337 | 0.182
CSCC=CCC(C)(C)C + methane, C -> C=CCC(C)(C)C + CCSC: exchange of groups with methane | 0.281 | 0.166
CSCC=CCC(C)(C)C + bromine, BrBr -> CSCC(Br)C(Br)CC(C)(C)C: addition of bromine to the C=C bond | -1.147 | -0.617
CSCC=CCC(C)=O + hydrogen bromide, Br -> CSCCC(Br)CC(C)=O: addition of hydrogen bromide to the C=C bond | -0.757 | -0.257
CSCC=CCC(C)=O + methane, C -> acetone, CC(C)=O + CC=CCSC: exchange of groups with methane | 0.105 | -0.008
CSCC=CCC(C)=O + methane, C -> CC=CCC(C)=O + dimethyl sulfide, CSC: exchange of groups with methane | 0.208 | 0.113
CSCC=CCC(C)=O + 1,3-butadiene, C=CC=C -> CSCC1CC=CCC1CC(C)=O: Diels-Alder reaction with 1,3-butadiene | -1.661 | -0.966
CSCC=CCC(F)(F)F + bromine, BrBr -> CSCC(Br)C(Br)CC(F)(F)F: addition of bromine to the C=C bond | -1.041 | -0.517
CSCC=CCC(F)(F)F + water, O -> CSCC(O)CCC(F)(F)F: addition of water to the C=C bond | -0.525 | -0.026
CSCC=CCC(F)(F)F + hydrogen peroxide, OO -> CS(=O)CC=CCC(F)(F)F + water, O: oxidation of the sulfur atom with hydrogen peroxide | -2.242 | -2.172
CSCC=CCC(F)(F)F + hydrogen bromide, Br -> CSCC(Br)CCC(F)(F)F: addition of hydrogen bromide to the C=C bond | -0.701 | -0.211
CSCC=CCC1CC1 + bromine, BrBr -> CSCC(Br)C(Br)CC1CC1: addition of bromine to the C=C bond | -1.208 | -0.682
CSCC=CCC1CC1 + hydrogen, [H][H] -> CCCCC=CCSC: opening of the three-membered ring with hydrogen | -1.558 | -1.203
CSCC=CCC1CC1 + hydrogen bromide, Br -> CSCCC(Br)CC1CC1: addition of hydrogen bromide to the C=C bond | -0.725 | -0.230
CSCC=CCC1CC1 + hydrogen chloride, Cl -> CSCCC(Cl)CC1CC1: addition of hydrogen chloride to the C=C bond | -0.662 | -0.181
CSCC=CCC=O + hydroxylamine, NO -> CSCC=CCC=NO + water, O: oxime formation | -0.544 | -0.489
CSCC=CCC=O + methane, C -> C=CCC=O + CCSC: exchange of groups with methane | 0.305 | 0.184
CSCC=CCC=O + methanol, CO -> COC(O)CC=CCSC: addition of methanol to the carbonyl group | -0.531 | 0.019
CSCC=CCC=O + hydrogen chloride, Cl -> CSCCC(Cl)CC=O: addition of hydrogen chloride to the C=C bond | -0.574 | -0.110
CSCC=CCCN + water, O -> CSCC(O)CCCN: addition of water to the C=C bond | -0.423 | 0.121
CSCC=CCCN + hydrogen chloride, Cl -> CSCC(Cl)CCCN: addition of hydrogen chloride to the C=C bond | -0.605 | -0.093
CSCC=CCCN + methane, C -> CCC=CCSC + methylamine, CN: exchange of groups with methane | 0.210 | 0.118
CSCC=CCCN + methane, C -> CC=CCCN + dimethyl sulfide, CSC: exchange of groups with methane | 0.167 | 0.088
CSCC=CCCc1ccccc1 + chlorine, ClCl -> ClCSCC=CCCc1ccccc1 + hydrogen chloride, Cl: chlorination of a saturated carbon | -1.218 | -1.171
CSCC=CCCc1ccccc1 + 1,3-butadiene, C=CC=C -> CSCC1CC=CCC1CCc1ccccc1: Diels-Alder reaction with 1,3-butadiene | -1.574 | -0.902
CSCC=CCCc1ccccc1 + chlorine, ClCl -> CSCC=CCCc1cccc(Cl)c1 + hydrogen chloride, Cl: chlorination of the aromatic ring | -1.232 | -1.214
CSCC=CCCc1ccccc1 + chlorine, ClCl -> CSCC=CCCc1ccccc1Cl + hydrogen chloride, Cl: chlorination of the aromatic ring | -1.261 | -1.213
CSCC=CCCl + hydrogen bromide, Br -> CSCC(Br)CCCl: addition of hydrogen bromide to the C=C bond | -0.691 | -0.219
CSCC=CCCl + 1,3-butadiene, C=CC=C -> CSCC1CC=CCC1CCl: Diels-Alder reaction with 1,3-butadiene | -1.703 | -1.031
CSCC=CCCl + hydrogen peroxide, OO -> CS(=O)CC=CCCl + water, O: oxidation of the sulfur atom with hydrogen peroxide | -2.243 | -2.174
CSCC=CCCl + methane, C -> C=CCSC + chloroethane, CCCl: exchange of groups with methane | 0.184 | 0.101
CSCC=CCN(C)C + 1,3-butadiene, C=CC=C -> CSCC1CC=CCC1CN(C)C: Diels-Alder reaction with 1,3-butadiene | -1.628 | -0.948
CSCC=CCN(C)C + hydrogen, [H][H] -> CSCCCCN(C)C: hydrogenation of the C=C bond | -1.176 | -0.774
CSCC=CCN(C)C + methane, C -> CC=CCN(C)C + dimethyl sulfide, CSC: exchange of groups with methane | 0.179 | 0.095
CSCC=CCN(C)C + water, O -> CSCC(O)CCN(C)C: addition of water to the C=C bond | -0.553 | -0.010
CSCC=CCN=[N+]=[N-] + hydrogen peroxide, OO -> CS(=O)CC=CCN=[N+]=[N-] + water, O: oxidation of the sulfur atom with hydrogen peroxide | -2.264 | -2.188
CSCC=CCN=[N+]=[N-] + chlorine, ClCl -> [N-]=[N+]=NCC=CCSCCl + hydrogen chloride, Cl: chlorination of a saturated carbon | -1.147 | -1.098
CSCC=CCN=[N+]=[N-] + hydrogen, [H][H] -> CSCCCCN=[N+]=[N-]: hydrogenation of the C=C bond | -1.211 | -0.811
CSCC=CCN=[N+]=[N-] + hydrogen, [H][H] -> CSCC=CCN + nitrogen, N#N: reduction of the azide with hydrogen | -3.300 | -3.387
CSCC=CCOC(C)=O + chlorine, ClCl -> CSCC=CCOC(=O)CCl + hydrogen chloride, Cl: chlorination of a saturated carbon | -0.929 | -0.873
CSCC=CCOC(C)=O + hydrogen bromide, Br -> CSCCC(Br)COC(C)=O: addition of hydrogen bromide to the C=C bond | -0.737 | -0.247
CSCC=CCOC(C)=O + hydrogen, [H][H] -> CSCCCCOC(C)=O: hydrogenation of the C=C bond | -1.217 | -0.808
CSCC=CCOC(C)=O + methane, C -> CC=CCSC + methyl acetate, COC(C)=O: exchange of groups with methane | 0.175 | 0.055